Electron affinities of radicals, computed (gas phase, 298.15 K, ±0.6 kcal/mol):

radical: anion | electron affinity (kcal/mol)
O=C([CH]CO)N=Cc1cccs1: O=C([CH-]CO)N=Cc1cccs1 | 58.2
[O]CCC(=O)N=Cc1cccs1: O=C(CC[O-])N=Cc1cccs1 | 49.9
O=C([CH]Cc1ccccc1)N=CB(O)O: O=C([CH-]Cc1ccccc1)N=CB(O)O | 61.0
[O]B(O)C=NC(=O)CCc1ccccc1: O=C(CCc1ccccc1)N=CB([O-])O | 86.5